A relaxed molecule, calculated positions (Å). Atoms in the order of the SMILES, hydrogens last

P/C=C\C1CCC1

atom x y z
P1 -2.634 1.573 -0.659
C2 -1.651 1.388 0.862
C3 -0.588 0.590 1.016
C4 0.046 -0.237 -0.041
C5 0.431 -1.701 0.292
C6 1.688 -1.524 -0.583
C7 1.542 -0.001 -0.383
H8 -2.929 2.943 -0.496
H9 -1.582 1.813 -1.570
H10 -2.031 1.921 1.726
H11 -0.125 0.532 1.998
H12 -0.540 -0.219 -0.962
H13 -0.282 -2.483 0.040
H14 0.699 -1.786 1.346
H15 1.488 -1.803 -1.617
H16 2.610 -1.998 -0.258
H17 2.083 0.332 0.503
H18 1.773 0.663 -1.214